# Computed conformers (gas phase, atoms numbered as in the SMILES, hydrogens last, ±0.1 kcal/mol)

## O=CN1C[C@H](C(=O)Nc2ccccc2)c2nccnc21

conformer: shape, energy above the lowest (kcal/mol)
1: O1-C2-N3-C4 -1°; C4-C5-C6-O7 20°; C5-C6-N8-C9 -177°; C6-N8-C9-C10 -176°; hydrogen bond N8-H···N16 2.08 Å, 0.00
2: O1-C2-N3-C4 0°; C4-C5-C6-O7 19°; C5-C6-N8-C9 -180°; C6-N8-C9-C10 8°; hydrogen bond N8-H···N16 2.09 Å, 0.01

## C[C@H]1N[C@@H]1Oc1c(P(C)C)coc1Cn1nnc2ccccc21

1: N3-C4-O5-C6 89°; C4-O5-C6-C7 158°; C6-C7-P8-C9 -51°; O12-C13-C14-N15 -100°; C13-C14-N15-N16 -120°, 0.00
2: N3-C4-O5-C6 88°; C4-O5-C6-C7 157°; C6-C7-P8-C9 -52°; O12-C13-C14-N15 -99°; C13-C14-N15-N16 -117°, 0.02
3: N3-C4-O5-C6 86°; C4-O5-C6-C7 161°; C6-C7-P8-C9 -52°; O12-C13-C14-N15 -107°; C13-C14-N15-N16 -126°, 0.04

## N#C[C@H]1CCN[C@H]2C[C@H](C(F)(F)F)CC[C@]2(N)C1

1: C8-C9-C10-F11 54°; C15-C16-N17-H33 176°; N6 on C7 equatorial; C10 on C9 axial; N17 on C16 axial; C18 on C16 equatorial, 0.00
2: C8-C9-C10-F11 173°; C15-C16-N17-H33 54°; N6 on C7 equatorial; C10 on C9 axial; N17 on C16 axial; C18 on C16 equatorial, 1.15
3: C8-C9-C10-F11 -65°; C15-C16-N17-H33 177°, 2.02
4: C8-C9-C10-F11 -65°; C15-C16-N17-H33 170°, 4.08
5: C8-C9-C10-F11 -59°; C15-C16-N17-H33 152°; hydrogen bond N17-H···N6 2.18 Å, 5.12

## N#C[C@H]1CCN[C@H]2C[C@H](C(F)(F)F)CC[C@@]2(N)C1

1: C8-C9-C10-F11 -61°; C15-C16-N17-H33 58°; N6 on C7 axial; C10 on C9 equatorial; N17 on C16 axial; C18 on C16 equatorial, 0.00
2: C8-C9-C10-F11 179°; C15-C16-N17-H33 -68°; N6 on C7 axial; C10 on C9 equatorial; N17 on C16 axial; C18 on C16 equatorial, 1.54
3: C8-C9-C10-F11 -63°; C15-C16-N17-H33 -69°, 4.93
4: C8-C9-C10-F11 -57°; C15-C16-N17-H33 -165°, 5.43
5: C8-C9-C10-F11 176°; C15-C16-N17-H33 -67°, 6.75

## CNc1nc2ccc(NO)cc2o1

1: C1-N2-C3-N4 14°; C7-C8-N9-O10 -157°; C8-N9-O10-H21 -123°, 0.00
2: C1-N2-C3-N4 -13°; C7-C8-N9-O10 29°; C8-N9-O10-H21 -123°, 0.58
3: C1-N2-C3-N4 157°; C7-C8-N9-O10 -159°; C8-N9-O10-H21 -123°, 1.20
4: C1-N2-C3-N4 -158°; C7-C8-N9-O10 28°; C8-N9-O10-H21 -122°, 1.82

## O=C(N[C@H]1NCCCS1)n1cc2ccccc2n1

1: O1-C2-N3-C4 9°; C2-N3-C4-N5 94°; O1-C2-N10-C11 0°; N3 on C4 equatorial, 0.00
2: O1-C2-N3-C4 -5°; C2-N3-C4-N5 132°; O1-C2-N10-C11 1°; N3 on C4 equatorial, 0.76
3: O1-C2-N3-C4 8°; C2-N3-C4-N5 -59°; O1-C2-N10-C11 2°; hydrogen bond N5-H···O1 2.21 Å, 3.26
4: O1-C2-N3-C4 0°; C2-N3-C4-N5 -86°; O1-C2-N10-C11 -1°; N3 on C4 axial; hydrogen bond N3-H···N18 2.10 Å, 3.58
5: O1-C2-N3-C4 5°; C2-N3-C4-N5 94°; O1-C2-N10-C11 2°, 3.60